**Calculated bond dissociation enthalpies (gas phase, 298.15 K, from a machine-learned potential, ±0.7 kcal/mol)**

CCOc1c(NB(O)O)cc(S)c(NO)c1Sc1cc(F)ncn1

bond	radicals formed	bond dissociation enthalpy (kcal/mol)
B-O	CCOc1c(N[B]O)cc(S)c(NO)c1Sc1cc(F)ncn1 + [OH]	150.2
C-F	CCOc1c(NB(O)O)cc(S)c(NO)c1Sc1c[c]ncn1 + [F]	126.3
O-H	CCOc1c(NB([O])O)cc(S)c(NO)c1Sc1cc(F)ncn1 + [H]	120.0
C-H	CCOc1c(NB(O)O)cc(S)c(NO)c1Sc1[c]c(F)ncn1 + [H]	116.7
B-N	CCOc1c([NH])cc(S)c(NO)c1Sc1cc(F)ncn1 + O[B]O	113.9
C-N	CCOc1[c]cc(S)c(NO)c1Sc1cc(F)ncn1 + [NH]B(O)O	113.4
C-H	CCOc1c(NB(O)O)[c]c(S)c(NO)c1Sc1cc(F)ncn1 + [H]	111.8
C-H	CCOc1c(NB(O)O)cc(S)c(NO)c1Sc1cc(F)n[c]n1 + [H]	109.6
C-H	[CH2]COc1c(NB(O)O)cc(S)c(NO)c1Sc1cc(F)ncn1 + [H]	103.3
C-O	CC[O] + ONc1c(Sc2cc(F)ncn2)[c]c(NB(O)O)cc1S	101.6
C-H	C[CH]Oc1c(NB(O)O)cc(S)c(NO)c1Sc1cc(F)ncn1 + [H]	97.6
N-H	CCOc1c([N]B(O)O)cc(S)c(NO)c1Sc1cc(F)ncn1 + [H]	97.3
C-C	[CH3] + [CH2]Oc1c(NB(O)O)cc(S)c(NO)c1Sc1cc(F)ncn1	91.3
C-S	CCOc1[c]c(NO)c(S)cc1NB(O)O + Fc1cc([S])ncn1	90.3
C-S	CCOc1c(NB(O)O)c[c]c(NO)c1Sc1cc(F)ncn1 + [SH]	88.6
C-N	CCOc1c(Sc2cc(F)ncn2)[c]c(S)cc1NB(O)O + [NH]O	85.3
N-H	CCOc1c(NB(O)O)cc(S)c([N]O)c1Sc1cc(F)ncn1 + [H]	78.0
S-H	CCOc1c(NB(O)O)cc([S])c(NO)c1Sc1cc(F)ncn1 + [H]	77.6
O-H	CCOc1c(NB(O)O)cc(S)c(N[O])c1Sc1cc(F)ncn1 + [H]	74.2
C-S	CCOc1c(NB(O)O)cc(S)c(NO)c1[S] + Fc1c[c]ncn1	73.4
C-O	[CH2]C + [O]c1c(NB(O)O)cc(S)c(NO)c1Sc1cc(F)ncn1	56.4
N-O	CCOc1c(NB(O)O)cc(S)c([NH])c1Sc1cc(F)ncn1 + [OH]	43.8

CC(=O)OCC(=O)C=CCCl

bond	radicals formed	bond dissociation enthalpy (kcal/mol)
C-H	CC(=O)OCC(=O)[C]=CCCl + [H]	109.3
C-H	CC(=O)OCC(=O)C=[C]CCl + [H]	108.0
C-O	C[C]=O + [O]CC(=O)C=CCCl	99.8
C-C	[CH]=CC(=O)COC(C)=O + [CH2]Cl	98.9
C-H	[CH2]C(=O)OCC(=O)C=CCCl + [H]	98.8
C-C	CC(=O)OC[C]=O + [CH]=CCCl	97.2
C-C	[CH3] + O=[C]OCC(=O)C=CCCl	96.1
C-H	CC(=O)O[CH]C(=O)C=CCCl + [H]	89.5
C-C	[CH2]OC(C)=O + O=[C]C=CCCl	81.9
C-O	CC([O])=O + [CH2]C(=O)C=CCCl	80.9
C-H	CC(=O)OCC(=O)C=C[CH]Cl + [H]	80.8
C-Cl	[CH2]C=CC(=O)COC(C)=O + [Cl]	66.6